**Enthalpies of homolysis, calculated (gas phase, 298.15 K, ±0.02 eV)**

Cc1nc(Cc2ccccc2)co1:

| bond | radicals formed | enthalpy of homolysis (eV) |
| --- | --- | --- |
| C-H | Cc1nc([CH]c2ccccc2)co1 + [H] | 3.579 |
| C-H | [CH2]c1nc(Cc2ccccc2)co1 + [H] | 3.912 |
| C-C | [CH2]c1coc(C)n1 + [c]1ccccc1 | 3.982 |
| C-C | Cc1n[c]co1 + [CH2]c1ccccc1 | 4.294 |
| C-H | Cc1nc(Cc2c[c]ccc2)co1 + [H] | 4.882 |
| C-H | Cc1nc(Cc2[c]cccc2)co1 + [H] | 4.892 |
| C-H | Cc1nc(Cc2cc[c]cc2)co1 + [H] | 4.896 |
| C-C | [CH3] + [c]1nc(Cc2ccccc2)co1 | 4.907 |
| C-H | Cc1nc(Cc2ccccc2)[c]o1 + [H] | 5.278 |

Fc1ccc2nnoc2n1:

| bond | radicals formed | enthalpy of homolysis (eV) |
| --- | --- | --- |
| C-H | Fc1c[c]c2nnoc2n1 + [H] | 5.011 |
| C-H | Fc1[c]cc2nnoc2n1 + [H] | 5.063 |
| C-F | [F] + [c]1ccc2nnoc2n1 | 5.500 |